## Reaction thermochemistry, computed (gas phase, 298.15 K, ±0.6 kcal/mol)

reaction,heat of reaction (kcal/mol)
COc1ccc(CC=O)cc1 + CO -> COc1ccc(CC(O)OC)cc1,-13.5
CP(C)C(=O)CC=O + O -> CP(C)C(O)(O)CC=O,-5.9
CP(C)C(=O)CCC(=O)O -> CCC(=O)P(C)C + O=C=O,-5.1